Calculated bond dissociation enthalpy by substituent (gas phase, 298.15 K, ±2 kJ/mol)

| substituent | molecule | product | bond dissociation enthalpy (kJ/mol) |
| --- | --- | --- | --- |
| acetamido | C#CCC(=O)NCNC(C)=O | C#C[CH]C(=O)NCNC(C)=O + [H] | 361.7 |
| formyl | C#CCC(=O)NCC=O | C#C[CH]C(=O)NCC=O + [H] | 362.3 |
| methoxy | C#CCC(=O)NCOC | C#C[CH]C(=O)NCOC + [H] | 362.5 |
| carboxy | C#CCC(=O)NCC(=O)O | C#C[CH]C(=O)NCC(=O)O + [H] | 362.7 |
| benzyl | C#CCC(=O)NCCc1ccccc1 | C#C[CH]C(=O)NCCc1ccccc1 + [H] | 362.8 |
| trifluoromethyl | C#CCC(=O)NCC(F)(F)F | C#C[CH]C(=O)NCC(F)(F)F + [H] | 363.2 |
| H | C#CCC(=O)NC | C#C[CH]C(=O)NC + [H] | 363.4 |
| cyclopropyl | C#CCC(=O)NCC1CC1 | C#C[CH]C(=O)NCC1CC1 + [H] | 363.5 |

| substituent | molecule | product | bond dissociation enthalpy (kJ/mol) |
| --- | --- | --- | --- |
| carbamoyl | CC(C)(C)c1ccc(C(N)=O)s1 | CC(C)(C)c1c[c]c(C(N)=O)s1 + [H] | 477.4 |
| isopropyl | CC(C)c1ccc(C(C)(C)C)s1 | CC(C)c1[c]cc(C(C)(C)C)s1 + [H] | 480.8 |
| aminomethyl | CC(C)(C)c1ccc(CN)s1 | CC(C)(C)c1c[c]c(CN)s1 + [H] | 480.9 |
| benzyl | CC(C)(C)c1ccc(Cc2ccccc2)s1 | CC(C)(C)c1c[c]c(Cc2ccccc2)s1 + [H] | 480.9 |
| formyl | CC(C)(C)c1ccc(C=O)s1 | CC(C)(C)c1c[c]c(C=O)s1 + [H] | 484.0 |
| trifluoromethyl | CC(C)(C)c1ccc(C(F)(F)F)s1 | CC(C)(C)c1c[c]c(C(F)(F)F)s1 + [H] | 488.1 |
| chloro | CC(C)(C)c1ccc(Cl)s1 | CC(C)(C)c1c[c]c(Cl)s1 + [H] | 488.7 |
| fluoro | CC(C)(C)c1ccc(F)s1 | CC(C)(C)c1c[c]c(F)s1 + [H] | 491.5 |

| substituent | molecule | product | bond dissociation enthalpy (kJ/mol) |
| --- | --- | --- | --- |
| 4-fluorophenyl | Fc1ccc(CCC2CC2)cc1 | [CH2]c1ccc(F)cc1 + [CH2]C1CC1 | 313.6 |
| amino | NCCC1CC1 | [CH2]N + [CH2]C1CC1 | 332.0 |
| cyclobutyl | C1CC(CCC2CC2)C1 | [CH2]C1CCC1 + [CH2]C1CC1 | 357.9 |
| methyl | CCCC1CC1 | [CH2]C + [CH2]C1CC1 | 358.9 |
| ethyl | CCCCC1CC1 | [CH2]CC + [CH2]C1CC1 | 360.4 |
| 2-oxopropyl | CC(=O)CCCC1CC1 | [CH2]CC(C)=O + [CH2]C1CC1 | 362.3 |
| benzyl | c1ccc(CCCC2CC2)cc1 | [CH2]Cc1ccccc1 + [CH2]C1CC1 | 364.3 |
| fluoromethyl | FCCCC1CC1 | [CH2]CF + [CH2]C1CC1 | 366.1 |